Vibrations, calculated (isolated molecules, harmonic)

Br/C=C\C=N/C1CC1, C6H8BrN:

Harmonic vibrations (cm^-1): 30, 55, 112, 168, 246, 343, 387, 469, 558, 657, 692, 732, 774, 831, 852, 915, 942, 967, 976, 1052, 1074, 1085, 1115, 1185, 1205, 1208, 1250, 1341, 1401, 1431, 1462, 1504, 1617, 1668, 3143, 3147, 3155, 3160, 3194, 3230, 3247, 3259
Zero-point energy: 79.8 kcal/mol
Entropy at 298.15 K (vibrations below 60 cm^-1 counted as 60): 392.3 J/(mol K)
Rotational constants (GHz): 6.931, 0.412, 0.401

Br/C=C\C=N\C1CC1, C6H8BrN:

Harmonic vibrations (cm^-1): 48, 80, 131, 182, 187, 382, 396, 427, 502, 590, 696, 736, 778, 833, 875, 919, 954, 984, 999, 1051, 1072, 1109, 1124, 1194, 1204, 1224, 1241, 1322, 1363, 1422, 1462, 1506, 1631, 1677, 3066, 3110, 3155, 3159, 3181, 3234, 3247, 3259
Zero-point energy: 79.6 kcal/mol
Entropy at 298.15 K (vibrations below 60 cm^-1 counted as 60): 391.7 J/(mol K)
Rotational constants (GHz): 4.937, 0.423, 0.402

Br/C=C/C=N\[C@H]1CO1, C5H6BrNO:

Harmonic vibrations (cm^-1): 46, 88, 128, 153, 244, 298, 344, 417, 554, 698, 766, 803, 815, 854, 959, 973, 981, 1078, 1114, 1136, 1155, 1174, 1228, 1291, 1310, 1401, 1437, 1528, 1623, 1695, 3102, 3118, 3153, 3204, 3217, 3242
Zero-point energy: 64.8 kcal/mol
Entropy at 298.15 K (vibrations below 60 cm^-1 counted as 60): 389.9 J/(mol K)
Rotational constants (GHz): 4.238, 0.470, 0.431